Calculated positions (Å), relaxed molecules. Atoms in the order of the SMILES, hydrogens last

atom  x (Å)   y (Å)   z (Å)
O1    -3.589  1.257   2.148
N2    -4.448  1.724   1.408
O3    -5.552  2.107   1.779
C4    -4.187  1.854   -0.009
C5    -3.063  1.468   -0.632
C6    -1.869  0.850   -0.108
C7    -0.848  0.550   -0.935
C8    0.415   -0.077  -0.551
C9    1.364   -0.337  -1.544
C10   2.580   -0.929  -1.235
C11   2.861   -1.265  0.084
C12   4.163   -1.940  0.402
F13   4.456   -1.878  1.704
F14   4.140   -3.237  0.065
F15   5.182   -1.386  -0.265
C16   1.930   -1.016  1.087
C17   0.717   -0.425  0.770
H18   -5.023  2.305   -0.516
H19   -3.066  1.654   -1.700
H20   -1.825  0.639   0.947
H21   -0.951  0.784   -1.989
H22   1.144   -0.073  -2.570
H23   3.306   -1.123  -2.010
H24   2.155   -1.277  2.110
H25   0.005   -0.232  1.560

Bonds of each atom but hydrogen, with their lengths:
O1: N2 1.226
N2: O1 1.226, O3 1.226, C4 1.447
O3: N2 1.226
C4: N2 1.447, C5 1.342, H18 1.077
C5: C4 1.342, C6 1.443, H19 1.084
C6: C5 1.443, C7 1.348, H20 1.077
C7: C6 1.348, C8 1.461, H21 1.085
C8: C7 1.461, C9 1.398, C17 1.399
C9: C8 1.398, C10 1.387, H22 1.082
C10: C9 1.387, C11 1.390, H23 1.080
C11: C10 1.390, C12 1.501, C16 1.391
C12: C11 1.501, F13 1.336, F14 1.340, F15 1.338
F13: C12 1.336
F14: C12 1.340
F15: C12 1.338
C16: C11 1.391, C17 1.386, H24 1.079
C17: C8 1.399, C16 1.386, H25 1.081

Double bonds: O1=N2, C4=C5, C6=C7
Aromatic bonds: C8:C9, C8:C17, C9:C10, C10:C11, C11:C16, C16:C17

SMILES: O=[N+]([O-])/C=C\C=C\c1ccc(C(F)(F)F)cc1

atom  x (Å)   y (Å)   z (Å)
C1    3.981   0.083   1.668
C2    2.629   0.442   2.228
O3    2.248   0.054   3.314
N4    1.860   1.238   1.420
C5    0.507   1.531   1.739
O6    -0.419  0.596   1.154
C7    -0.504  0.671   -0.186
O8    0.159   1.440   -0.846
C9    -1.488  -0.293  -0.710
C10   -1.732  -0.347  -2.021
C11   -2.712  -1.266  -2.671
N12   -3.463  -2.052  -1.705
H13   4.300   0.755   0.874
H14   3.930   -0.930  1.270
H15   4.707   0.093   2.475
H16   2.167   1.446   0.486
H17   0.250   2.526   1.388
H18   0.371   1.427   2.808
H19   -1.979  -0.946  -0.005
H20   -1.189  0.330   -2.671
H21   -2.157  -1.952  -3.315
H22   -3.340  -0.664  -3.341
H23   -4.082  -1.455  -1.172
H24   -4.045  -2.727  -2.180

Bonds of each atom but hydrogen, with their lengths:
C1: C2 1.507, H13 1.088, H14 1.090, H15 1.086
C2: C1 1.507, O3 1.215, N4 1.370
O3: C2 1.215
N4: C2 1.370, C5 1.421, H16 1.005
C5: N4 1.421, O6 1.440, H17 1.086, H18 1.083
O6: C5 1.440, C7 1.345
C7: O6 1.345, O8 1.211, C9 1.474
O8: C7 1.211
C9: C7 1.474, C10 1.335, H19 1.079
C10: C9 1.335, C11 1.492, H20 1.084
C11: C10 1.492, N12 1.454, H21 1.092, H22 1.098
N12: C11 1.454, H23 1.012, H24 1.010

Double bonds: C2=O3, C7=O8, C9=C10

SMILES: CC(=O)NCOC(=O)/C=C/CN

atom  x (Å)   y (Å)   z (Å)
O1    0.522   -2.627  -0.711
C2    0.363   -1.799  0.193
C3    -0.806  -1.817  1.046
C4    -1.761  -2.761  0.872
O5    -1.720  -3.709  -0.050
C6    1.389   -0.710  0.414
C7    0.840   0.623   -0.033
C8    0.599   1.647   0.879
C9    0.079   2.867   0.455
C10   -0.207  3.070   -0.889
C11   0.027   2.050   -1.806
C12   0.546   0.835   -1.381
H13   -0.927  -1.074  1.818
H14   -2.646  -2.805  1.494
H15   -0.877  -3.560  -0.545
H16   2.278   -0.975  -0.156
H17   1.646   -0.667  1.472
H18   0.826   1.494   1.927
H19   -0.098  3.654   1.173
H20   -0.610  4.017   -1.221
H21   -0.194  2.202   -2.853
H22   0.726   0.041   -2.095

Bonds of each atom but hydrogen, with their lengths:
O1: C2 1.236
C2: O1 1.236, C3 1.447, C6 1.512
C3: C2 1.447, C4 1.354, H13 1.078
C4: C3 1.354, O5 1.323, H14 1.083
O5: C4 1.323, H15 0.989
C6: C2 1.512, C7 1.509, H16 1.089, H17 1.090
C7: C6 1.509, C8 1.392, C12 1.396
C8: C7 1.392, C9 1.392, H18 1.083
C9: C8 1.392, C10 1.389, H19 1.080
C10: C9 1.389, C11 1.391, H20 1.081
C11: C10 1.391, C12 1.388, H21 1.081
C12: C7 1.396, C11 1.388, H22 1.083

Double bonds: O1=C2, C3=C4
Aromatic bonds: C7:C8, C7:C12, C8:C9, C9:C10, C10:C11, C11:C12

SMILES: O=C(/C=C\O)Cc1ccccc1

atom  x (Å)   y (Å)   z (Å)
O1    0.928   -0.964  0.984
C2    0.980   0.098   0.403
C3    -0.052  0.717   -0.431
C4    -1.256  0.212   -0.755
C5    -1.879  -1.110  -0.459
O6    -1.094  -2.185  -0.232
Br7   -3.080  -0.675  1.108
C8    2.257   0.952   0.560
F9    3.159   0.349   1.303
F10   2.786   1.200   -0.641
F11   1.951   2.126   1.122
H12   0.180   1.713   -0.779
H13   -1.912  0.863   -1.322
H14   -2.602  -1.366  -1.224
H15   -0.368  -1.931  0.366

Bonds of each atom but hydrogen, with their lengths:
O1: C2 1.212
C2: O1 1.212, C3 1.464, C8 1.544
C3: C2 1.464, C4 1.345, H12 1.080
C4: C3 1.345, C5 1.491, H13 1.084
C5: C4 1.491, O6 1.350, Br7 2.022, H14 1.083
O6: C5 1.350, H15 0.974
Br7: C5 2.022
C8: C2 1.544, F9 1.315, F10 1.336, F11 1.337
F9: C8 1.315
F10: C8 1.336
F11: C8 1.337

Double bonds: O1=C2, C3=C4

SMILES: O=C(/C=C\[C@@H](O)Br)C(F)(F)F